# Calculated isomers (gas phase, 298.15 K)

## C5H10BClO2 (±0.8 kJ/mol)

isomer	relative enthalpy (kJ/mol)
OB(O)[C@H]1CCC[C@@H]1Cl	2
OB(O)[C@H]1CCC[C@H]1Cl	0

## C10H13NO2 (±1 kJ/mol)

isomer	relative enthalpy (kJ/mol)
C#C[C@H]1C[C@@H](NC(C)=O)CCC1=O	3
C#C[C@H]1C[C@H](NC(C)=O)CCC1=O	0

## C14H15N5O4S (±4 kJ/mol)

isomer	relative enthalpy (kJ/mol)
O=C(OC/C(=N\c1cnccn1)c1conn1)[C@H]1CCCOSC1	207
O=C(Nc1cc2ncccc2nn1)N[C@H]1OCS[C@@H]2OCOC[C@H]12	0

## C10H13ClN2O (±1 kJ/mol)

isomer	relative enthalpy (kJ/mol)
CO/C(Cc1ccc(N)cc1)=N\CCl	18
CO/C(Cc1ccc(N)cc1)=N/CCl	0